Geometry and vibrations of O=[N+]([O-])CSCC1CC1, C5H9NO2S, computed (gas phase, Å, at the energy minimum)

18
C5H9NO2S
O 3.677 -1.113 0.231
N 2.531 -0.842 -0.077
O 2.187 -0.252 -1.094
C 1.440 -1.230 0.874
S 0.951 0.150 1.898
C -0.057 1.123 0.745
C -1.309 0.440 0.280
C -2.002 0.980 -0.940
C -1.303 -0.348 -1.004
H 1.851 -1.998 1.519
H 0.614 -1.594 0.272
H 0.562 1.425 -0.100
H -0.293 2.017 1.324
H -1.946 0.069 1.071
H -3.080 0.990 -0.942
H -1.535 1.811 -1.449
H -1.914 -1.237 -1.055
H -0.374 -0.390 -1.554

Vibrational wavenumbers, cm⁻¹: 39, 74, 84, 143, 179, 229, 262, 342, 407, 470, 605, 712, 734, 792, 804, 822, 842, 873, 914, 923, 960, 1018, 1055, 1091, 1129, 1147, 1210, 1213, 1226, 1267, 1277, 1302, 1400, 1413, 1448, 1466, 1477, 1518, 1610, 3053, 3108, 3113, 3142, 3149, 3169, 3195, 3232, 3245
Zero-point energy: 376.1 kJ/mol
Entropy at 298.15 K (vibrations below 60 cm^-1 counted as 60): 407.4 J/(mol K)
Rotational constants (GHz): 2.356, 0.903, 0.737